**Computed tautomers (gas phase, 298.15 K, from a machine-learned potential, ±2 kJ/mol)**

tautomer A	tautomer B	ΔH (A to B) (kJ/mol)	ΔG (A to B) (kJ/mol)	B at equilibrium (%)
COC(=O)CC(=O)OCS	COC(=O)C=C(O)OCS	37.5	42.4	<1
COC(=O)CC(=O)OCS	COC(O)=CC(=O)OCS	44.4	47.0	<1
COC(=O)CC(=O)OCSC	COC(=O)C=C(O)OCSC	41.5	45.4	<1
COC(=O)CC(=O)OCSC	COC(O)=CC(=O)OCSC	40.2	43.7	<1
COC(=O)CC(=O)OC[N+](=O)[O-]	COC(O)=CC(=O)OC=[N+]([O-])O	103.6	105.9	<1
COC(=O)CC(=O)OC[N+](=O)[O-]	COC(O)=CC(=O)OC[N+](=O)[O-]	34.6	39.5	<1
COC(=O)CC(=O)OC[N+](=O)[O-]	COC(=O)CC(=O)OC=[N+]([O-])O	72.3	69.5	<1
COC(=O)CC(=O)OC[N+](=O)[O-]	COC(=O)C=C(O)OC=[N+]([O-])O	107.5	109.8	<1
COC(=O)CC(=O)OCc1ccccc1	COC(=O)C=C(O)OCc1ccccc1	41.6	43.3	<1
COC(=O)CC(=O)OCc1ccccc1	COC(O)=CC(=O)OCc1ccccc1	40.0	43.6	<1
COC(=O)CN(C)C	COC(O)=CN(C)C	89.9	91.4	<1
COC(=O)CNC(C)=O	COC(=O)CN=C(C)O	55.9	62.8	<1
COC(=O)CNC(C)=O	COC(O)=CNC(C)=O	92.2	97.4	<1
COC(=O)CNC(C)=O	C=C(O)NC=C(O)OC	206.9	210.6	<1
COC(=O)CNC(C)=O	COC(O)=CN=C(C)O	141.6	143.7	<1